Conformers, computed (isolated molecules, atoms numbered as in the SMILES, hydrogens last, machine-learned potential, ±0.004 eV)

CNC(C)(C)N1[C@H]2C[C@H](CO)C[C@@]2(CN)CC1(F)F:

conformer	shape	ΔE (eV)
1	C1-N2-C3-C4 175°; N2-C3-N6-C7 -62°; C8-C9-C10-O11 63°; C9-C10-O11-H36 180°; C12-C13-C14-N15 -60°	0.000
2	C1-N2-C3-C4 47°; N2-C3-N6-C7 -51°; C8-C9-C10-O11 -59°; C9-C10-O11-H36 75°; C12-C13-C14-N15 65°	0.041
3	C1-N2-C3-C4 -174°; N2-C3-N6-C7 139°; C8-C9-C10-O11 -178°; C9-C10-O11-H36 -65°; C12-C13-C14-N15 179°	0.051
4	C1-N2-C3-C4 -68°; N2-C3-N6-C7 -54°; C8-C9-C10-O11 61°; C9-C10-O11-H36 62°; C12-C13-C14-N15 61°	0.092
5	C1-N2-C3-C4 -168°; N2-C3-N6-C7 42°; C8-C9-C10-O11 61°; C9-C10-O11-H36 63°; C12-C13-C14-N15 64°	0.108

CNC(C)(C)N1[C@H]2C[C@@H](CO)C[C@]2(CN)CC1(F)F:

conformer	shape	ΔE (eV)
1	C1-N2-C3-C4 172°; N2-C3-N6-C7 -62°; C8-C9-C10-O11 61°; C9-C10-O11-H36 177°; C12-C13-C14-N15 -74°	0.000
2	C1-N2-C3-C4 -178°; N2-C3-N6-C7 -67°; C8-C9-C10-O11 -61°; C9-C10-O11-H36 65°; C12-C13-C14-N15 -70°	0.006
3	C1-N2-C3-C4 171°; N2-C3-N6-C7 -62°; C8-C9-C10-O11 -176°; C9-C10-O11-H36 61°; C12-C13-C14-N15 -73°	0.027
4	C1-N2-C3-C4 67°; N2-C3-N6-C7 49°; C8-C9-C10-O11 -178°; C9-C10-O11-H36 64°; C12-C13-C14-N15 -69°	0.028
5	C1-N2-C3-C4 55°; N2-C3-N6-C7 -65°; C8-C9-C10-O11 -173°; C9-C10-O11-H36 -62°; C12-C13-C14-N15 -70°	0.052

CC(=O)O[C@H](CCO)CB(O)O:

conformer	shape	ΔE (eV)
1	C1-C2-O4-C5 -179°; C2-O4-C5-C6 -155°; O4-C5-C6-C7 97°; C5-C6-C7-O8 66°; C6-C7-O8-H21 -170°; hydrogen bond O11-H···O8 1.93 Å	0.000
2	C1-C2-O4-C5 178°; C2-O4-C5-C6 -172°; O4-C5-C6-C7 60°; C5-C6-C7-O8 61°; C6-C7-O8-H21 -177°	0.077
3	C1-C2-O4-C5 179°; C2-O4-C5-C6 -159°; O4-C5-C6-C7 60°; C5-C6-C7-O8 62°; C6-C7-O8-H21 -176°	0.120

O=CCNC(=O)CS:

conformer	shape	ΔE (eV)
1	O1-C2-C3-N4 0°; C2-C3-N4-C5 169°; C3-N4-C5-O6 2°; N4-C5-C7-S8 16°; C5-C7-S8-H15 71°	0.000
2	O1-C2-C3-N4 -3°; C2-C3-N4-C5 -87°; C3-N4-C5-O6 -15°; N4-C5-C7-S8 -28°; C5-C7-S8-H15 -63°	0.024
3	O1-C2-C3-N4 0°; C2-C3-N4-C5 -172°; C3-N4-C5-O6 -6°; N4-C5-C7-S8 -104°; C5-C7-S8-H15 -56°	0.039
4	O1-C2-C3-N4 1°; C2-C3-N4-C5 -175°; C3-N4-C5-O6 -4°; N4-C5-C7-S8 -88°; C5-C7-S8-H15 70°	0.098

C=CC/C=C\N[C@H](C=C)COC:

conformer	shape	ΔE (eV)
1	C1-C2-C3-C4 -119°; C2-C3-C4-C5 70°; C4-C5-N6-C7 -159°; C5-N6-C7-C8 -64°; N6-C7-C8-C9 130°	0.000
2	C1-C2-C3-C4 6°; C2-C3-C4-C5 -79°; C4-C5-N6-C7 -143°; C5-N6-C7-C8 -64°; N6-C7-C8-C9 127°	0.014
3	C1-C2-C3-C4 5°; C2-C3-C4-C5 -79°; C4-C5-N6-C7 -144°; C5-N6-C7-C8 -70°; N6-C7-C8-C9 128°	0.046
4	C1-C2-C3-C4 -8°; C2-C3-C4-C5 110°; C4-C5-N6-C7 -135°; C5-N6-C7-C8 -162°; N6-C7-C8-C9 11°	0.064
5	C1-C2-C3-C4 119°; C2-C3-C4-C5 107°; C4-C5-N6-C7 -154°; C5-N6-C7-C8 -72°; N6-C7-C8-C9 128°; hydrogen bond N6-H···O11 2.26 Å	0.069

COc1ccc(C[C@](O)(C#N)CC(C)=O)cc1:

conformer	shape	ΔE (eV)
1	C1-O2-C3-C4 179°; C5-C6-C7-C8 98°; C6-C7-C8-O9 -177°; C7-C8-O9-H25 174°; C7-C8-C12-C13 -177°; hydrogen bond O9-H···O15 1.94 Å	0.000
2	C1-O2-C3-C4 1°; C5-C6-C7-C8 100°; C6-C7-C8-O9 -176°; C7-C8-O9-H25 175°; C7-C8-C12-C13 -176°; hydrogen bond O9-H···O15 1.95 Å	0.012
3	C1-O2-C3-C4 179°; C5-C6-C7-C8 72°; C6-C7-C8-O9 -69°; C7-C8-O9-H25 174°; C7-C8-C12-C13 -178°; hydrogen bond O9-H···O15 1.92 Å	0.018
4	C1-O2-C3-C4 -178°; C5-C6-C7-C8 97°; C6-C7-C8-O9 63°; C7-C8-O9-H25 175°; C7-C8-C12-C13 -177°; hydrogen bond O9-H···O15 1.94 Å	0.058
5	C1-O2-C3-C4 0°; C5-C6-C7-C8 -93°; C6-C7-C8-O9 53°; C7-C8-O9-H25 -47°; C7-C8-C12-C13 -69°	0.091